Distorted molecules, calculated positions (Å), displacements from the relaxed shape (Å), forces (kcal/mol/Å, ±0.2) and work on the way back, half of force times distance (kcal/mol). Atoms in the order of the SMILES, hydrogens last

## CC#CC[C@@H](CO)c1cccs1

atom x y z dx dy dz Fx Fy Fz work
C1 -1.649 2.420 3.726 0.000 0.000 0.000 0.2 0.1 0.6 0.0
C2 -1.385 1.895 2.390 0.000 0.000 0.000 0.1 0.0 -0.3 0.0
C3 -1.173 1.460 1.285 0.000 0.000 0.000 -0.1 0.1 -0.4 0.0
C4 -0.888 0.913 -0.041 0.000 0.000 0.000 -0.1 -0.9 1.4 0.0
C5 0.273 -0.094 -0.026 0.000 0.000 0.000 6.4 -3.0 -2.5 0.0
C6 -0.062 -1.297 0.855 0.000 0.000 0.000 -45.1 41.3 41.4 0.0
O7 0.943 -2.127 1.222 -0.072 0.079 0.268 74.7 -72.9 -153.8 26.2
C8 0.634 -0.538 -1.412 0.000 0.000 0.000 -0.3 -1.5 2.6 0.0
C9 1.870 -0.539 -1.999 0.000 0.000 0.000 1.6 -1.0 -1.0 0.0
C10 1.867 -1.075 -3.317 0.000 0.000 0.000 1.1 0.0 -0.2 0.0
C11 0.625 -1.480 -3.709 0.000 0.000 0.000 -0.4 0.1 0.3 0.0
S12 -0.541 -1.212 -2.482 0.000 0.000 0.000 -0.4 -0.4 -0.4 0.0
H13 -1.325 1.712 4.488 0.000 0.000 0.000 -0.1 0.1 -0.2 0.0
H14 -1.119 3.357 3.887 0.000 0.000 0.000 0.0 0.0 -0.1 0.0
H15 -2.713 2.603 3.865 0.000 0.000 0.000 -0.1 -0.1 0.0 0.0
H16 -0.643 1.724 -0.728 0.000 0.000 0.000 0.1 -0.6 -0.1 0.0
H17 -1.784 0.428 -0.437 0.000 0.000 0.000 -0.3 -0.1 0.0 0.0
H18 1.155 0.392 0.396 0.000 0.000 0.000 0.1 0.3 0.2 0.0
H19 -0.274 -0.959 1.866 0.000 0.000 0.000 -25.0 21.2 -2.3 0.0
H20 -0.959 -1.791 0.463 0.000 0.000 0.000 1.8 -4.5 -3.1 0.0
H21 1.256 -2.471 0.062 0.000 0.000 0.000 -13.6 21.5 117.7 0.0
H22 2.750 -0.163 -1.497 0.000 0.000 0.000 0.1 0.2 0.1 0.0
H23 2.744 -1.155 -3.942 0.000 0.000 0.000 -0.4 0.0 0.3 0.0
H24 0.330 -1.918 -4.647 0.000 0.000 0.000 0.1 0.0 -0.2 0.0

Sum of the work: 26.2 kcal/mol. Energy above the relaxed shape: 34.1 kcal/mol

## N#CC(=O)CC(=O)S

atom x y z dx dy dz Fx Fy Fz work
N1 0.235 -2.501 1.645 -0.113 -0.028 -0.116 28.0 -32.5 38.2 3.3
C2 -0.358 -1.850 0.927 -0.134 0.045 -0.011 9.8 12.8 13.1 0.4
C3 -1.018 -1.093 -0.065 -0.038 0.015 -0.008 97.3 128.0 71.6 1.2
O4 -1.696 -1.652 -0.761 0.049 -0.005 0.051 -139.3 -98.5 -138.9 6.7
C5 -0.703 0.423 -0.198 0.031 0.045 -0.181 -31.2 -38.3 119.1 12.1
C6 0.757 0.561 -0.448 0.061 -0.125 -0.018 -179.0 251.9 131.3 22.4
O7 1.386 -0.110 -1.012 -0.020 0.016 -0.052 191.6 -205.8 -153.1 -0.4
S8 1.267 2.358 0.013 0.085 0.004 0.086 8.6 -28.4 -8.7 0.1
H9 -0.940 0.806 0.927 -0.021 0.044 -0.061 14.5 -9.9 -58.4 -1.4
H10 -1.454 0.842 -0.827 -0.035 -0.020 -0.115 3.5 13.7 -20.9 -1.0
H11 2.385 2.174 -0.723 -0.006 -0.035 -0.097 -3.9 7.1 6.8 0.4

Sum of the work: 43.9 kcal/mol. Energy above the relaxed shape: 42.5 kcal/mol

## [SiH3]C(=S)Cc1ccc(Cl)cc1

atom x y z dx dy dz Fx Fy Fz work
Si1 2.717 0.585 0.107 0.049 0.023 0.005 -25.7 -10.2 -6.6 0.8
C2 1.559 0.433 1.611 0.006 0.005 -0.013 5.2 -2.1 20.2 0.1
S3 2.102 -0.262 2.998 -0.025 0.062 0.052 0.6 3.1 -12.8 0.2
C4 0.137 0.926 1.546 -0.002 -0.022 0.006 16.1 22.5 -50.9 0.4
C5 -0.596 0.257 0.395 0.001 0.007 -0.026 6.1 -24.5 53.3 0.8
C6 -0.957 -1.110 0.568 -0.015 -0.014 0.015 13.2 43.8 -20.2 0.6
C7 -1.570 -1.732 -0.464 0.018 0.039 0.009 -31.1 -69.1 -18.3 1.7
C8 -1.905 -1.083 -1.674 -0.022 0.009 -0.025 9.4 -22.7 28.2 0.6
Cl9 -2.697 -1.946 -2.934 -0.009 -0.020 0.000 0.3 0.8 0.4 0.0
C10 -1.550 0.209 -1.789 -0.004 -0.035 0.019 -4.1 66.1 -37.3 1.5
C11 -0.914 0.915 -0.734 -0.012 0.008 0.034 -11.4 -6.0 -37.6 0.6
H12 4.094 0.685 0.525 0.032 -0.009 -0.022 10.6 2.0 4.5 -0.1
H13 2.485 -0.683 -0.664 -0.014 -0.033 0.056 3.7 10.7 2.0 0.1
H14 2.286 1.771 -0.696 0.016 0.030 0.000 3.9 -6.0 2.9 0.1
H15 0.170 2.009 1.318 -0.002 -0.012 -0.014 1.0 -7.0 3.1 0.0
H16 -0.364 0.810 2.456 -0.003 0.015 -0.041 -14.8 -8.9 32.8 0.7
H17 -0.675 -1.601 1.461 0.027 0.020 -0.008 2.1 -13.2 16.6 0.2
H18 -1.848 -2.824 -0.387 0.013 -0.013 -0.018 7.9 31.2 -0.3 0.1
H19 -1.808 0.763 -2.732 -0.021 0.008 -0.004 7.7 -13.8 24.1 0.2
H20 -0.657 1.955 -0.842 -0.018 0.005 0.045 -0.6 3.3 -4.1 0.1

Sum of the work: 8.6 kcal/mol. Energy above the relaxed shape: 8.6 kcal/mol

## C=C(/C=C/CC(=O)O)C1CCC1

atom x y z dx dy dz Fx Fy Fz work
C1 0.144 2.522 1.244 0.000 0.000 0.000 -0.8 -0.9 -0.6 0.0
C2 0.014 1.247 0.846 0.000 0.000 0.000 0.4 0.6 0.3 0.0
C3 -1.201 0.835 0.140 0.000 0.000 0.000 -0.7 -0.4 0.0 0.0
C4 -1.484 -0.418 -0.234 0.000 0.000 0.000 1.0 0.6 0.9 0.0
C5 -2.738 -0.792 -0.955 0.000 0.000 0.000 7.0 -4.9 -2.4 0.0
C6 -2.462 -1.598 -2.198 0.000 0.000 0.000 103.9 -62.3 -33.4 0.0
O7 -1.334 -2.228 -2.481 0.103 -0.057 -0.026 -130.9 71.5 30.6 9.2
O8 -3.541 -1.638 -3.008 0.000 0.000 0.000 18.9 -3.1 8.1 0.0
C9 1.074 0.218 1.084 0.000 0.000 0.000 0.3 0.6 -0.3 0.0
C10 2.445 0.615 1.673 0.000 0.000 0.000 -0.4 -0.5 0.9 0.0
C11 3.091 -0.445 0.756 0.000 0.000 0.000 0.2 0.7 -0.5 0.0
C12 1.835 -0.372 -0.135 0.000 0.000 0.000 0.1 0.0 -0.5 0.0
H13 -0.638 3.244 1.049 0.000 0.000 0.000 0.1 -0.1 0.0 0.0
H14 1.018 2.867 1.774 0.000 0.000 0.000 0.4 0.2 0.4 0.0
H15 -1.912 1.625 -0.084 0.000 0.000 0.000 0.0 0.2 -0.1 0.0
H16 -0.791 -1.222 -0.032 0.000 0.000 0.000 -0.3 -0.2 -0.4 0.0
H17 -3.330 0.082 -1.222 0.000 0.000 0.000 0.0 0.2 -1.3 0.0
H18 -3.377 -1.421 -0.328 0.000 0.000 0.000 0.0 -0.5 -0.4 0.0
H19 -3.295 -2.196 -3.756 0.000 0.000 0.000 0.8 -1.1 -1.4 0.0
H20 0.657 -0.606 1.669 0.000 0.000 0.000 -0.1 -0.3 0.2 0.0
H21 2.729 1.617 1.357 0.000 0.000 0.000 0.0 0.2 -0.2 0.0
H22 2.581 0.524 2.749 0.000 0.000 0.000 0.0 0.2 -0.4 0.0
H23 3.165 -1.409 1.255 0.000 0.000 0.000 0.0 -0.5 0.2 0.0
H24 4.050 -0.203 0.303 0.000 0.000 0.000 -0.1 -0.1 0.2 0.0
H25 1.942 0.386 -0.912 0.000 0.000 0.000 0.0 -0.4 0.5 0.0
H26 1.462 -1.290 -0.583 0.000 0.000 0.000 -0.2 0.0 -0.2 0.0

Sum of the work: 9.2 kcal/mol. Energy above the relaxed shape: 10.5 kcal/mol

## CC(C)[C@@H]1C(=O)NC(=O)[C@@H]1[C@H]1CO1

atom x y z dx dy dz Fx Fy Fz work
C1 -0.476 -0.639 1.838 0.069 -0.028 0.020 -71.5 32.6 -32.7 3.3
C2 0.531 -0.996 0.799 0.020 0.001 0.014 36.6 -14.1 8.7 -0.4
C3 1.771 -1.583 1.545 0.042 0.020 0.072 -12.3 -12.5 -76.4 3.1
C4 0.988 0.200 -0.119 0.060 0.014 -0.005 -24.7 -38.8 -25.4 0.9
C5 1.197 1.410 0.684 -0.022 -0.006 -0.049 124.9 8.4 105.5 4.0
O6 2.151 1.573 1.545 0.021 -0.020 0.043 -77.0 -11.2 -71.0 2.2
N7 0.233 2.305 0.497 0.038 -0.021 -0.013 -55.5 37.4 -10.3 1.4
C8 -0.713 1.906 -0.465 0.003 -0.030 -0.012 -37.2 37.6 -11.1 0.6
O9 -1.749 2.525 -0.780 -0.013 0.009 -0.051 62.0 -37.8 23.8 1.2
C10 -0.117 0.653 -1.091 0.037 -0.026 0.006 -57.8 -10.6 5.7 0.9
C11 -1.295 -0.315 -1.466 -0.077 -0.018 0.033 86.4 25.1 -64.1 4.6
C12 -1.709 -0.407 -2.878 0.001 -0.067 -0.006 26.8 89.3 -31.7 2.9
O13 -0.794 -1.336 -2.451 -0.011 -0.013 -0.058 -3.6 -13.2 30.6 0.8
H14 -0.190 0.075 2.563 -0.065 0.007 0.001 20.5 15.7 18.0 0.6
H15 -0.874 -1.489 2.362 0.018 0.011 0.019 0.4 -11.8 2.1 0.0
H16 -1.401 -0.120 1.352 0.015 0.006 -0.025 28.8 -21.6 16.5 0.1
H17 0.095 -1.811 0.203 0.005 -0.061 0.087 5.8 10.9 -6.9 0.6
H18 2.488 -1.931 0.768 0.033 0.027 0.026 -7.6 1.8 12.6 -0.1
H19 1.474 -2.429 2.115 0.046 0.020 0.025 -2.8 -11.2 18.2 -0.1
H20 2.237 -0.810 2.056 0.017 0.058 -0.054 18.8 26.6 32.5 -0.1
H21 1.868 -0.088 -0.726 0.031 0.006 -0.082 -6.5 3.0 17.4 0.8
H22 0.093 3.156 1.056 -0.013 -0.027 0.023 8.9 -16.6 -8.4 -0.1
H23 0.333 1.046 -1.978 -0.007 0.031 0.034 5.5 -2.8 -20.4 0.4
H24 -1.907 -0.626 -0.700 -0.025 0.022 0.018 -27.5 -22.8 31.3 -0.4
H25 -2.704 -0.682 -3.087 0.002 0.030 -0.020 -22.3 -16.9 -6.7 0.2
H26 -1.312 0.439 -3.646 -0.005 0.083 -0.050 -19.2 -46.5 42.3 2.9

Sum of the work: 30.5 kcal/mol. Energy above the relaxed shape: 31.7 kcal/mol